## Proton affinities (calculated, gas phase, 298.15 K, machine-learned potential, ±2 kJ/mol)

### Nc1ccnc(C(=O)O)n1

ion formed              atom  proton affinity (kJ/mol)
Nc1cc[nH+]c(C(=O)O)n1   N     940.5
Nc1ccnc(C(=O)O)[nH+]1   N     908.9
Nc1ccnc(C(O)=[OH+])n1   O     874.3
[NH3+]c1ccnc(C(=O)O)n1  N     800.0

### Nc1ccnc(C(F)(F)F)n1

ion formed                atom  proton affinity (kJ/mol)
Nc1cc[nH+]c(C(F)(F)F)n1   N     914.6
Nc1ccnc(C(F)(F)F)[nH+]1   N     877.2
[NH3+]c1ccnc(C(F)(F)F)n1  N     793.6

### Nc1ccnc(C=O)n1

ion formed           atom  proton affinity (kJ/mol)
Nc1cc[nH+]c(C=O)n1   N     946.2
Nc1ccnc(C=O)[nH+]1   N     916.5
Nc1ccnc(C=[OH+])n1   O     852.5
[NH3+]c1ccnc(C=O)n1  N     808.7

### Nc1ccnc(CO)n1

ion formed          atom  proton affinity (kJ/mol)
Nc1cc[nH+]c(CO)n1   N     971.4
Nc1ccnc(CO)[nH+]1   N     937.5
[NH3+]c1ccnc(CO)n1  N     820.3

### Nc1ccnc(Cc2ccccc2)n1

ion formed                 atom  proton affinity (kJ/mol)
Nc1cc[nH+]c(Cc2ccccc2)n1   N     988.8
Nc1ccnc(Cc2ccccc2)[nH+]1   N     953.7
[NH3+]c1ccnc(Cc2ccccc2)n1  N     841.8

### Nc1ccnc(F)n1

ion formed         atom  proton affinity (kJ/mol)
Nc1cc[nH+]c(F)n1   N     915.1
Nc1ccnc(F)[nH+]1   N     874.4
[NH3+]c1ccnc(F)n1  N     800.5